## Conformers of CN(C[C@H](N)[C@@]1(O)CCC[C@H](O)S1)[C@H]1CCCCC[C@@H](P(C)C)C1 (computed, gas phase, atoms numbered as in the SMILES, hydrogens last, from a machine-learned potential, ±0.4 kJ/mol)

conformer	shape	relative energy (kJ/mol)
1	C1-N2-C3-C4 151°; N2-C3-C4-N5 75°; C3-C4-N5-H31 169°; C3-C4-C6-O7 58°; C4-C6-O7-H33 -42°; C4 on C6 equatorial; O7 on C6 axial; O12 on C11 axial; hydrogen bond O7-H···N2 1.75 Å; hydrogen bond O12-H···O7 1.94 Å	0.0
2	C1-N2-C3-C4 -81°; N2-C3-C4-N5 -62°; C3-C4-N5-H31 50°; C3-C4-C6-O7 -58°; C4-C6-O7-H33 -61°; C4 on C6 equatorial; O7 on C6 axial; O12 on C11 axial; hydrogen bond O12-H···O7 2.09 Å	10.8
3	C1-N2-C3-C4 102°; N2-C3-C4-N5 55°; C3-C4-N5-H31 -178°; C3-C4-C6-O7 -165°; C4-C6-O7-H33 -164°; C4 on C6 equatorial; O7 on C6 axial; O12 on C11 axial; hydrogen bond O7-H···O12 1.99 Å	29.3
4	C1-N2-C3-C4 -79°; N2-C3-C4-N5 -50°; C3-C4-N5-H31 154°; C3-C4-C6-O7 67°; C4-C6-O7-H33 36°; hydrogen bond N5-H···N2 2.19 Å; hydrogen bond O7-H···N5 2.06 Å	40.5